# Calculated dissociation curves (isolated molecules, molecules kept rigid in the shapes that they have in contact, zero with the same shapes far apart, from a machine-learned potential, ±0.4 kJ/mol)

## C=C[SiH2]OC and F, O···H

distance (Å),interaction energy (kJ/mol)
1.27,-1.9
1.47,-34.7
1.67,-41.3
1.87,-38.2
2.07,-32.2
2.37,-23.5
2.67,-16.8
3.17,-9.8
3.67,-6.1
4.67,-2.7
5.67,-1.4
7.67,-0.6

## CC(=O)[O-] and C=O, O···C

distance (Å),interaction energy (kJ/mol)
2.39,-45.5
2.59,-57.2
2.79,-60.1
2.99,-58.4
3.19,-54.8
3.49,-48.1
3.79,-41.5
4.29,-32.3
4.79,-25.5
5.79,-16.6
6.79,-11.5
8.79,-6.6

## [OH-] and CS(C)=O, O···H

distance (Å),interaction energy (kJ/mol)
1.49,-102.1
1.69,-122.7
1.89,-127.6
2.09,-124.6
2.29,-117.5
2.59,-104.1
2.89,-90.2
3.39,-69.7
3.89,-53.8
4.89,-34.0
5.89,-23.4
7.89,-12.3